## Computed bonds broken and formed (gas phase, 298.15 K, bond dissociation enthalpies in kJ/mol, ±2 kJ/mol)

CCc1coc(N)n1 + CCl → C + CC(Cl)c1coc(N)n1: ΔH -24.7 kJ/mol
  broken: H-C in CCc1coc(N)n1 365.5, C-Cl in CCl 349.7
  formed: H-C in C 438.0, C-Cl in CC(Cl)c1coc(N)n1 301.9

CCc1coc(OC(C)=O)n1 + BrBr → Br + CC(=O)Oc1nc(CCBr)co1: ΔH -44.8 kJ/mol
  broken: H-C in CCc1coc(OC(C)=O)n1 427.5, Br-Br in BrBr 192.5
  formed: H-Br in Br 364.7, C-Br in CC(=O)Oc1nc(CCBr)co1 300.1